Computed positions (Å), displacements from the relaxed shape (Å), forces (eV/Å, ±0.009) and work on the way back, half of force times distance (eV), distorted molecules. Atoms in the order of the SMILES, hydrogens last

# CC(C)(C)C[C@H](O)CC=[N+]=[N-]

C1: at (-0.733, -1.449, -1.784); moved by (0.053, -0.025, -0.044); force (-2.495, 2.531, 5.614); work (0.221)
C2: at (0.424, -0.485, -1.439); moved by (0.004, 0.041, 0.033); force (0.941, -2.534, -1.552); work (0.076)
C3: at (1.667, -1.388, -1.024); moved by (0.070, -0.009, -0.021); force (-4.361, 1.750, 3.469); work (0.197)
C4: at (0.848, 0.148, -2.742); moved by (0.042, -0.025, 0.034); force (-2.610, 0.417, -3.305); work (0.116)
C5: at (0.083, 0.559, -0.421); moved by (-0.016, -0.015, 0.026); force (0.524, 2.813, 0.091); work (0.024)
C6: at (-0.170, 0.253, 1.048); moved by (-0.020, 0.085, 0.055); force (1.484, -4.684, -2.052); work (0.270)
O7: at (-1.362, -0.507, 1.081); moved by (0.017, 0.031, 0.015); force (-0.891, 0.067, 1.331); work (-0.003)
C8: at (-0.186, 1.439, 1.840); moved by (0.014, 0.033, -0.053); force (-2.641, 0.028, 3.641); work (0.115)
C9: at (-0.536, 1.094, 3.331); moved by (-0.023, 0.028, 0.011); force (3.278, -1.698, 0.421); work (0.059)
N10: at (-1.630, 1.468, 3.873); moved by (-0.006, -0.007, 0.017); force (3.696, -1.164, -1.824); work (0.023)
N11: at (-2.581, 1.838, 4.275); moved by (0.025, -0.001, -0.028); force (-4.793, 1.726, 2.146); work (0.091)
H12: at (-0.578, -2.123, -2.490); moved by (-0.035, 0.019, 0.037); force (1.407, -2.861, -3.250); work (0.112)
H13: at (-1.667, -0.905, -2.087); moved by (-0.026, -0.071, -0.013); force (0.795, -0.215, 0.403); work (0.005)
H14: at (-1.004, -2.034, -0.802); moved by (0.083, -0.066, 0.047); force (0.303, 1.044, -1.858); work (0.066)
H15: at (1.939, -2.050, -1.734); moved by (0.043, 0.021, 0.058); force (0.779, -2.097, -2.295); work (0.072)
H16: at (2.415, -0.733, -0.750); moved by (-0.046, 0.025, 0.007); force (1.975, 1.164, 0.453); work (0.029)
H17: at (1.296, -1.881, -0.086); moved by (-0.043, 0.091, 0.040); force (0.760, -0.095, -0.859); work (0.038)
H18: at (1.689, 0.793, -2.637); moved by (-0.003, -0.003, 0.005); force (0.921, 0.305, -0.023); work (0.002)
H19: at (1.005, -0.654, -3.612); moved by (-0.015, -0.095, -0.057); force (-0.043, 1.647, 2.040); work (0.136)
H20: at (-0.016, 0.857, -3.204); moved by (-0.010, 0.046, -0.076); force (1.720, -1.515, 1.126); work (0.086)
H21: at (0.923, 1.342, -0.376); moved by (-0.017, 0.065, 0.065); force (-0.722, -1.080, -0.343); work (0.040)
H22: at (-0.774, 1.176, -0.813); moved by (0.004, 0.043, -0.025); force (0.459, -0.670, 0.406); work (0.019)
H23: at (0.663, -0.485, 1.397); moved by (-0.002, -0.010, 0.051); force (-0.910, 1.411, -0.334); work (0.015)
H24: at (-1.607, -0.633, 2.028); moved by (-0.025, 0.018, 0.028); force (0.309, 0.160, -1.006); work (0.017)
H25: at (0.747, 1.864, 1.882); moved by (-0.012, -0.063, 0.047); force (2.086, 1.436, -0.303); work (0.065)
H26: at (-0.974, 2.082, 1.486); moved by (-0.008, 0.000, -0.023); force (-0.059, 0.685, -0.224); work (-0.003)
H27: at (0.224, 0.534, 4.067); moved by (0.059, -0.036, 0.074); force (-1.915, 1.425, -1.914); work (0.153)

Sum of the work: 2.039 eV. Energy above the relaxed shape: 2.051 eV

# C=C[C@H](CN)O/C=C\c1ccco1

C1: at (0.384, -0.248, 2.514); moved by (0.016, -0.098, 0.000); force (-4.532, 1.567, -2.431); work (0.113)
C2: at (-0.957, 0.144, 2.420); moved by (-0.037, -0.035, -0.035); force (3.294, 0.335, 0.830); work (0.081)
C3: at (-1.583, 0.563, 1.120); moved by (0.094, 0.124, -0.067); force (-0.331, -7.082, 1.607); work (0.508)
C4: at (-2.692, -0.661, 0.901); moved by (-0.002, 0.005, 0.014); force (-0.129, 0.550, 0.541); work (-0.005)
N5: at (-2.209, -2.022, 0.533); moved by (-0.078, -0.037, -0.121); force (0.495, 0.130, 6.994); work (0.445)
O6: at (-0.764, 0.451, 0.019); moved by (0.043, -0.067, -0.042); force (1.460, 3.074, -0.032); work (0.071)
C7: at (-0.035, 1.760, -0.076); moved by (0.092, 0.072, -0.025); force (-13.514, -2.272, 9.686); work (0.825)
C8: at (0.821, 1.829, -0.858); moved by (-0.127, 0.014, -0.020); force (15.350, 2.367, -11.727); work (0.841)
C9: at (1.598, 0.774, -1.759); moved by (0.044, 0.024, -0.160); force (-3.105, 1.672, 4.855); work (0.437)
C10: at (1.350, -0.591, -1.689); moved by (0.063, -0.015, 0.095); force (4.554, 2.759, -5.073); work (0.118)
C11: at (2.325, -1.089, -2.720); moved by (0.023, -0.014, -0.063); force (1.208, 3.547, 2.278); work (0.083)
C12: at (3.182, 0.061, -2.940); moved by (0.075, 0.083, -0.001); force (-12.518, -2.127, 5.743); work (0.561)
O13: at (2.760, 1.255, -2.324); moved by (0.088, 0.157, -0.018); force (-1.442, -3.862, -0.898); work (0.359)
H14: at (0.805, -0.457, 3.425); moved by (-0.042, -0.116, -0.038); force (1.116, -0.658, 1.758); work (0.019)
H15: at (0.882, -0.233, 1.555); moved by (-0.089, -0.012, -0.064); force (0.607, -0.252, 0.282); work (0.035)
H16: at (-1.568, 0.260, 3.332); moved by (-0.060, 0.010, -0.033); force (0.258, -0.178, -0.577); work (-0.001)
H17: at (-2.030, 1.459, 1.197); moved by (0.192, 0.072, -0.081); force (-1.956, 3.046, 0.155); work (0.084)
H18: at (-3.386, -0.799, 1.799); moved by (0.003, -0.080, 0.075); force (0.787, 0.701, -1.407); work (0.080)
H19: at (-3.132, -0.296, -0.003); moved by (0.127, 0.077, -0.008); force (-1.263, 0.111, -0.293); work (0.075)
H20: at (-1.591, -1.830, -0.147); moved by (-0.060, 0.127, 0.012); force (2.858, 0.381, -3.411); work (0.082)
H21: at (-1.470, -2.247, 1.436); moved by (0.076, 0.012, 0.003); force (-2.457, 0.346, -3.104); work (0.096)
H22: at (-0.586, 2.621, 0.481); moved by (-0.068, 0.099, -0.036); force (1.382, -1.779, -0.883); work (0.119)
H23: at (1.415, 2.826, -0.916); moved by (0.009, 0.037, -0.008); force (-1.343, -1.528, -0.027); work (0.034)
H24: at (0.604, -1.102, -1.258); moved by (0.141, 0.010, 0.093); force (-2.540, -1.268, 1.452); work (0.118)
H25: at (2.529, -2.133, -2.940); moved by (0.113, -0.055, 0.086); force (0.120, 0.482, -0.299); work (0.019)
H26: at (3.962, -0.019, -3.336); moved by (-0.026, -0.113, 0.207); force (11.642, -0.064, -6.022); work (0.771)

Sum of the work: 5.966 eV. Energy above the relaxed shape: 5.982 eV

# O=C1NC(=O)[C@H](c2ccncc2)[C@@H]1CCl

O1: at (-0.011, 1.319, 3.204); moved by (0.000, 0.000, 0.000); force (0.000, -0.001, -0.006); work (0.000)
C2: at (0.361, 1.336, 2.059); moved by (0.000, 0.000, 0.000); force (-0.007, -0.017, 0.018); work (0.000)
N3: at (0.194, 2.385, 1.173); moved by (0.000, 0.000, 0.000); force (0.003, 0.034, -0.019); work (0.000)
C4: at (0.606, 2.110, -0.123); moved by (0.000, 0.000, 0.000); force (-0.073, 0.008, 0.021); work (0.000)
O5: at (0.613, 2.899, -1.029); moved by (0.000, 0.000, 0.000); force (0.015, -0.020, 0.022); work (0.000)
C6: at (0.985, 0.631, -0.172); moved by (0.000, 0.000, 0.000); force (-3.085, 0.357, 1.769); work (0.000)
C7: at (-0.087, -0.143, -0.903); moved by (0.000, 0.000, 0.000); force (-0.082, -0.012, 0.014); work (0.000)
C8: at (0.255, -1.085, -1.866); moved by (0.000, 0.000, 0.000); force (0.047, 0.036, 0.023); work (0.000)
C9: at (-0.753, -1.801, -2.500); moved by (0.000, 0.000, 0.000); force (0.012, -0.029, -0.023); work (0.000)
N10: at (-2.052, -1.647, -2.239); moved by (0.000, 0.000, 0.000); force (-0.013, 0.008, 0.001); work (0.000)
C11: at (-2.373, -0.738, -1.315); moved by (0.000, 0.000, 0.000); force (-0.008, 0.019, 0.019); work (0.000)
C12: at (-1.442, 0.030, -0.628); moved by (0.000, 0.000, 0.000); force (-0.025, -0.009, -0.008); work (0.000)
C13: at (1.136, 0.254, 1.318); moved by (0.000, 0.000, 0.000); force (-0.069, 0.000, 0.025); work (0.000)
C14: at (0.726, -1.135, 1.749); moved by (0.000, 0.000, 0.000); force (0.015, 0.025, 0.011); work (0.000)
Cl15: at (1.865, -2.339, 1.091); moved by (0.000, 0.000, 0.000); force (0.006, -0.007, -0.010); work (0.000)
H16: at (-0.189, 3.277, 1.445); moved by (0.000, 0.000, 0.000); force (0.007, -0.014, 0.004); work (0.000)
H17: at (1.849, 0.536, -0.668); moved by (-0.074, 0.008, 0.043); force (3.245, -0.375, -1.856); work (0.161)
H18: at (1.291, -1.265, -2.119); moved by (0.000, 0.000, 0.000); force (-0.018, -0.002, 0.004); work (0.000)
H19: at (-0.504, -2.537, -3.253); moved by (0.000, 0.000, 0.000); force (-0.005, 0.010, 0.012); work (0.000)
H20: at (-3.430, -0.617, -1.113); moved by (0.000, 0.000, 0.000); force (0.015, -0.003, -0.005); work (0.000)
H21: at (-1.783, 0.752, 0.103); moved by (0.000, 0.000, 0.000); force (0.003, -0.010, -0.013); work (0.000)
H22: at (2.179, 0.402, 1.608); moved by (0.000, 0.000, 0.000); force (0.026, 0.004, -0.005); work (0.000)
H23: at (0.753, -1.213, 2.831); moved by (0.000, 0.000, 0.000); force (0.000, -0.002, 0.001); work (0.000)
H24: at (-0.263, -1.402, 1.388); moved by (0.000, 0.000, 0.000); force (-0.008, 0.000, 0.002); work (0.000)

Sum of the work: 0.161 eV. Energy above the relaxed shape: 0.150 eV